**Calculated geometry and vibrations (isolated molecules, Å, at the energy minimum)**

C#CC/C=C\N(C)Cc1ccc(F)cc1, C13H14FN

Vibrational wavenumbers, cm⁻¹: 11, 35, 46, 66, 108, 132, 159, 191, 216, 263, 286, 332, 343, 366, 398, 416, 424, 448, 508, 539, 571, 642, 644, 647, 667, 708, 741, 775, 830, 842, 851, 879, 919, 950, 951, 972, 984, 1005, 1032, 1038, 1094, 1109, 1151, 1172, 1191, 1210, 1222, 1262, 1268, 1296, 1315, 1317, 1326, 1373, 1390, 1438, 1446, 1468, 1483, 1505, 1506, 1515, 1550, 1644, 1660, 1706, 2171, 2960, 2972, 3042, 3084, 3088, 3103, 3129, 3136, 3175, 3192, 3197, 3214, 3215, 3463
Zero-point energy: 620.2 kJ/mol
Entropy at 298.15 K (vibrations below 60 cm^-1 counted as 60): 508.0 J/(mol K)
Rotational constants (GHz): 0.906, 0.343, 0.290

29
C#CC/C=C\N(C)Cc1ccc(F)cc1 C13H14FN
H 2.4759 0.3629 1.6558
H -1.9261 0.4484 0.0480
H 1.0909 -2.9793 -1.3022
H -0.1165 0.9241 -1.6902
F 2.7897 4.1898 -0.6559
C 1.2301 2.5463 -1.2760
H -3.6440 0.1799 0.2723
H 0.9050 3.1717 -2.0941
H -3.3392 -2.2782 0.2582
N -0.2496 -1.4052 -0.8149
H -1.4693 -3.1222 -0.9156
C 0.4599 -0.8342 0.3197
C 0.6647 1.2959 -1.0418
C 2.1226 0.9749 0.8356
C -2.5013 -0.0365 2.0030
C -2.5078 -1.6098 0.0851
H 3.4880 2.5997 1.2512
H 0.1035 -2.3545 -2.6427
C -2.6554 -0.1874 0.5533
C -2.3626 0.0670 3.1961
C 1.0997 0.5009 0.0147
C 2.6966 2.2214 0.6215
C 2.2346 2.9849 -0.4357
H 1.4460 -1.3975 -2.0205
C -1.4343 -2.1018 -0.5455
H 1.2386 -1.5291 0.6654
C 0.6431 -2.0773 -1.7401
H -0.2363 -0.7172 1.1484
H -2.2466 0.1625 4.2469

C#CCCN(C)/C=C\C(C)=O, C9H13NO

Vibrational wavenumbers, cm⁻¹: 34, 52, 60, 80, 105, 128, 149, 189, 214, 280, 332, 340, 358, 422, 440, 552, 574, 621, 639, 651, 751, 754, 763, 835, 885, 965, 975, 993, 1032, 1046, 1057, 1109, 1154, 1190, 1221, 1246, 1275, 1330, 1386, 1388, 1408, 1433, 1460, 1470, 1475, 1483, 1487, 1496, 1519, 1539, 1636, 1712, 2172, 3035, 3042, 3060, 3077, 3101, 3106, 3112, 3143, 3150, 3155, 3161, 3182, 3462
Zero-point energy: 530.2 kJ/mol
Entropy at 298.15 K (vibrations below 60 cm^-1 counted as 60): 473.2 J/(mol K)
Rotational constants (GHz): 1.693, 0.691, 0.603

24
C#CCCN(C)/C=C\C(C)=O C9H13NO
H 0.8628 1.4308 -0.8531
C 1.8551 -0.4482 1.8097
H 2.7078 0.1097 -0.0247
C -0.7660 -1.7415 -3.0982
H -1.8153 -1.8152 -3.3845
C 1.9526 -0.7475 2.9739
H 1.2718 -0.8867 -0.1521
H -0.7178 2.7766 1.8166
H -2.1920 -1.3336 -0.9776
C 1.7211 -0.0648 0.4055
H 2.0483 -1.0229 3.9945
C 0.8779 1.1952 0.2064
H -0.4968 -2.6786 -2.6102
O 0.2198 0.3191 -2.4456
N -0.4839 1.0272 0.6923
H 1.3137 2.0233 0.7626
C -1.3587 0.1364 0.1920
H -2.2004 -0.0221 0.8564
C -0.5639 -0.5788 -2.1497
H -0.1009 1.3850 2.7276
C -0.7921 1.6963 1.9446
C -1.3816 -0.6177 -0.9515
H -0.1545 -1.5982 -3.9833
H -1.8069 1.4561 2.2485

C#CCCN(C)/C=C\C(F)F, C8H11F2N

Vibrational wavenumbers, cm⁻¹: 28, 50, 61, 77, 114, 144, 187, 260, 309, 318, 334, 383, 417, 464, 488, 539, 611, 651, 657, 730, 759, 777, 844, 969, 973, 1030, 1036, 1050, 1075, 1112, 1135, 1151, 1203, 1267, 1299, 1305, 1325, 1373, 1390, 1402, 1435, 1466, 1482, 1495, 1506, 1511, 1536, 1704, 2177, 2999, 3044, 3058, 3084, 3091, 3115, 3132, 3139, 3165, 3207, 3463
Zero-point energy: 467.2 kJ/mol
Entropy at 298.15 K (vibrations below 60 cm^-1 counted as 60): 461.1 J/(mol K)
Rotational constants (GHz): 3.084, 0.390, 0.375

22
C#CCCN(C)/C=C\C(F)F C8H11F2N
H 0.1375 0.1705 -1.9022
H 0.4635 -1.5527 -1.6809
C 1.0188 0.5712 0.8200
H 2.1247 2.2553 1.2983
C -3.9704 -1.9132 1.2750
C -1.9453 -0.5011 0.2747
H 0.7433 0.4939 1.8650
C -0.6116 -1.1845 0.6078
C 0.7395 -0.5548 -1.3455
N 0.5381 -0.4786 0.0837
C -3.0737 -1.2543 0.8122
C 2.3311 2.0121 -0.8376
H -1.9436 0.5103 0.6850
H -2.0523 -0.4101 -0.8073
H -0.5087 -1.2651 1.6891
F 2.6100 3.3453 -0.8280
H -4.7739 -2.4799 1.6749
H 1.7902 -0.3962 -1.5796
F 3.5222 1.3821 -1.1122
H 1.6771 1.8257 -1.6837
H -0.6139 -2.1968 0.2031
C 1.7974 1.6207 0.4881